Calculated reaction thermochemistry (gas phase, 298.15 K, ±0.7 kcal/mol)

| reaction | type | reaction enthalpy (kcal/mol) |
| --- | --- | --- |
| CC(C)(C)C=CC(=O)C[N+](=O)[O-] + hydrogen chloride (Cl) = CC(C)(C)CC(Cl)C(=O)C[N+](=O)[O-] | addition of hydrogen chloride to the C=C bond | -8.3 |
| CC(C)(C)CC(=O)C=CC1CO1 + hydrogen ([H][H]) = CC(C)(C)CC(=O)CCC1CO1 | hydrogenation of the C=C bond | -28.5 |
| CC(C)(C)CC(=O)C=CCN + hydrogen ([H][H]) = CC(C)(C)CC(O)C=CCN | hydrogenation of the C=O bond | -11.0 |
| CC(C)CC(=O)C=CCCO + hydrogen bromide (Br) = CC(C)CC(=O)CC(Br)CCO | addition of hydrogen bromide to the C=C bond | -15.2 |
| CC(C)CC(=O)C=CCF + water (O) = CC(C)CC(O)(O)C=CCF | hydration of the carbonyl group | -1.1 |
| CC(C)CC(=O)C=Cc1ccc(C#N)cc1 + chlorine (ClCl) = CC(C)CC(=O)C=Cc1ccc(C#N)c(Cl)c1 + hydrogen chloride (Cl) | chlorination of the aromatic ring | -27.1 |
| CC=CC(=O)CBr + ammonia (N) = CC=CC(=O)CN + hydrogen bromide (Br) | exchange of bromine for amino | 2.1 |
| CC=CC(=O)CCC#N + methane (C) = CC=CC + N#CCCC=O | exchange of groups with methane | 11.7 |